## Calculated conformers (gas phase, atoms numbered as in the SMILES, hydrogens last, ±0.4 kJ/mol)

### Cc1ccc(CO/C=C/C#N)cc1

conformer,shape,ΔE (kJ/mol)
1,C4-C5-C6-O7 36°; C5-C6-O7-C8 73°; C6-O7-C8-C9 -3°,0.00
2,C4-C5-C6-O7 36°; C5-C6-O7-C8 73°; C6-O7-C8-C9 -3°,0.05
3,C4-C5-C6-O7 89°; C5-C6-O7-C8 180°; C6-O7-C8-C9 0°,0.57
4,C4-C5-C6-O7 125°; C5-C6-O7-C8 -63°; C6-O7-C8-C9 -180°,4.16
5,C4-C5-C6-O7 -51°; C5-C6-O7-C8 -64°; C6-O7-C8-C9 177°,4.18

### Cc1ccc(CO/C=C\C#N)cc1

conformer,shape,ΔE (kJ/mol)
1,C4-C5-C6-O7 52°; C5-C6-O7-C8 65°; C6-O7-C8-C9 -176°,0.00
2,C4-C5-C6-O7 45°; C5-C6-O7-C8 65°; C6-O7-C8-C9 -173°,0.06
3,C4-C5-C6-O7 40°; C5-C6-O7-C8 73°; C6-O7-C8-C9 12°,0.96
4,C4-C5-C6-O7 79°; C5-C6-O7-C8 -179°; C6-O7-C8-C9 -1°,1.56
5,C4-C5-C6-O7 35°; C5-C6-O7-C8 -178°; C6-O7-C8-C9 177°,5.32

### N#C[C@@](N)(S)CCCl

conformer,shape,ΔE (kJ/mol)
1,C2-C3-N4-H9 59°; C2-C3-S5-H11 -175°; C2-C3-C6-C7 -55°; C3-C6-C7-Cl8 179°,0.00
2,C2-C3-N4-H9 56°; C2-C3-S5-H11 -172°; C2-C3-C6-C7 49°; C3-C6-C7-Cl8 70°,0.80
3,C2-C3-N4-H9 65°; C2-C3-S5-H11 -178°; C2-C3-C6-C7 64°; C3-C6-C7-Cl8 -178°,2.95
4,C2-C3-N4-H9 -62°; C2-C3-S5-H11 -65°; C2-C3-C6-C7 -57°; C3-C6-C7-Cl8 177°,4.35
5,C2-C3-N4-H9 -46°; C2-C3-S5-H11 -44°; C2-C3-C6-C7 65°; C3-C6-C7-Cl8 -179°,5.99

### O=[N+]([O-])CC(O)(O)Cl

conformer,shape,ΔE (kJ/mol)
1,O1-N2-C4-C5 42°; N2-C4-C5-O6 -64°; C4-C5-O6-H11 51°; C4-C5-O7-H12 168°; hydrogen bond O6-H···O1 1.96 Å,0.00
2,O1-N2-C4-C5 46°; N2-C4-C5-O6 60°; C4-C5-O6-H11 -171°; C4-C5-O7-H12 47°; hydrogen bond O7-H···O1 1.93 Å,3.03
3,O1-N2-C4-C5 -98°; N2-C4-C5-O6 -64°; C4-C5-O6-H11 158°; C4-C5-O7-H12 102°,28.05

### N#C[C@@H](COc1ccccc1)CC(=O)O

conformer,shape,ΔE (kJ/mol)
1,C2-C3-C4-O5 66°; C3-C4-O5-C6 178°; C4-O5-C6-C7 2°; C2-C3-C12-C13 167°; C3-C12-C13-O14 -10°,0.00
2,C2-C3-C4-O5 -59°; C3-C4-O5-C6 -77°; C4-O5-C6-C7 175°; C2-C3-C12-C13 165°; C3-C12-C13-O14 -5°,2.78
3,C2-C3-C4-O5 -177°; C3-C4-O5-C6 -179°; C4-O5-C6-C7 -1°; C2-C3-C12-C13 -62°; C3-C12-C13-O14 -3°,3.36
4,C2-C3-C4-O5 -62°; C3-C4-O5-C6 178°; C4-O5-C6-C7 4°; C2-C3-C12-C13 165°; C3-C12-C13-O14 -6°,4.79

### CC(C)/C(=C\c1nnc([N+](=O)[O-])o1)c1nnsn1

conformer,shape,ΔE (kJ/mol)
1,C1-C2-C4-C5 109°; C4-C5-C6-N7 -7°; N8-C9-N10-O11 0°; C2-C4-C14-N15 -170°,0.00
2,C1-C2-C4-C5 -99°; C4-C5-C6-N7 9°; N8-C9-N10-O11 -180°; C2-C4-C14-N15 -25°,2.15
3,C1-C2-C4-C5 130°; C4-C5-C6-N7 11°; N8-C9-N10-O11 -178°; C2-C4-C14-N15 -18°,2.23
4,C1-C2-C4-C5 107°; C4-C5-C6-N7 175°; N8-C9-N10-O11 -178°; C2-C4-C14-N15 -165°,3.76
5,C1-C2-C4-C5 99°; C4-C5-C6-N7 174°; N8-C9-N10-O11 0°; C2-C4-C14-N15 27°,5.21